## Calculated reaction enthalpies from bond strengths (gas phase, 298.15 K, bond dissociation enthalpies in kJ/mol, machine-learned potential, ±2 kJ/mol)

CC(=O)OC1OCOO1 + Br (hydrogen bromide) → CC(=O)Br + OC1OCOO1: ΔH 25.6 kJ/mol
  broken: C-O in CC(=O)OC1OCOO1 425.0, Br-H in Br (hydrogen bromide) 364.7
  formed: C-Br in CC(=O)Br 290.0, O-H in OC1OCOO1 474.1

CC(C)C1OCOO1 + C (methane) → CC(C)(C)C1OCOO1 + [H][H] (hydrogen): ΔH 42.3 kJ/mol
  broken: C-H in CC(C)C1OCOO1 406.7, C-H in C (methane) 438.0
  formed: C-C in CC(C)(C)C1OCOO1 367.0, H-H in [H][H] (hydrogen) 435.4

CCC1OCOO1 + ClCl (chlorine) → ClCC1OCOO1 + CCl (chloromethane): ΔH -77.3 kJ/mol
  broken: C-C in CCC1OCOO1 383.5, Cl-Cl in ClCl (chlorine) 242.0
  formed: C-Cl in ClCC1OCOO1 353.1, C-Cl in CCl (chloromethane) 349.7

CN(C)C1OCOO1 + Cl (hydrogen chloride) → CN(CCl)C1OCOO1 + [H][H] (hydrogen): ΔH 54.0 kJ/mol
  broken: C-H in CN(C)C1OCOO1 395.3, Cl-H in Cl (hydrogen chloride) 431.1
  formed: C-Cl in CN(CCl)C1OCOO1 337.0, H-H in [H][H] (hydrogen) 435.4